Computed acidities (isolated molecules, 298.15 K, ±2 kJ/mol):

C#Cc1ccncc1O:

ion formed: atom | deprotonation enthalpy (kJ/mol)
- C#Cc1ccncc1[O-]: O | 1418
- [C-]#Cc1ccncc1O: C | 1485

C#Cc1ccncc1OC:

- [C-]#Cc1ccncc1OC: C | 1520

C#Cc1ccncc1S:

- C#Cc1ccncc1[S-]: S | 1390
- [C-]#Cc1ccncc1S: C | 1488

C#Cc1ccncc1S(C)(=O)=O:

- [C-]#Cc1ccncc1S(C)(=O)=O: C | 1471
- C#Cc1ccncc1S([CH2-])(=O)=O: C | 1496

C#Cc1ccncc1SC:

- [C-]#Cc1ccncc1SC: C | 1504

C#Cc1ccncc1[N+](=O)[O-]:

- [C-]#Cc1ccncc1[N+](=O)[O-]: C | 1486

C#Cc1cnccc1-c1ccccc1:

- [C-]#Cc1cnccc1-c1ccccc1: C | 1523

C#Cc1cnccc1C#N:

- [C-]#Cc1cnccc1C#N: C | 1497

C#Cc1cnccc1C(=O)O:

- C#Cc1cnccc1C(=O)[O-]: O | 1389
- [C-]#Cc1cnccc1C(=O)O: C | 1449

C#Cc1cnccc1C(C)=O:

- C#Cc1cnccc1C([CH2-])=O: C | 1483
- [C-]#Cc1cnccc1C(C)=O: C | 1495

C#Cc1cnccc1C(F)(F)F:

- [C-]#Cc1cnccc1C(F)(F)F: C | 1510

C#Cc1cnccc1C(N)=O:

- C#Cc1cnccc1C([NH-])=O: N | 1465
- [C-]#Cc1cnccc1C(N)=O: C | 1470